Conformers of C[Si](C)(C)NN[C@@H]1SCCC[C@@H]1B(O)O, computed (isolated molecules, atoms numbered as in the SMILES, hydrogens last, ±0.1 kcal/mol)

conformer: shape, energy above the lowest (kcal/mol)
1: C1-Si2-N5-N6 -67°; Si2-N5-N6-C7 -103°; N5-N6-C7-S8 -56°; C11-C12-B13-O14 78°; C12-B13-O14-H35 -177°; N6 on C7 axial; B13 on C12 equatorial, 0.00
2: C1-Si2-N5-N6 -177°; Si2-N5-N6-C7 -156°; N5-N6-C7-S8 -150°; C11-C12-B13-O14 73°; C12-B13-O14-H35 -177°, 5.78
3: C1-Si2-N5-N6 178°; Si2-N5-N6-C7 -103°; N5-N6-C7-S8 -55°; C11-C12-B13-O14 176°; C12-B13-O14-H35 179°; N6 on C7 axial; B13 on C12 equatorial, 5.99
4: C1-Si2-N5-N6 -63°; Si2-N5-N6-C7 134°; N5-N6-C7-S8 -171°; C11-C12-B13-O14 86°; C12-B13-O14-H35 1°; N6 on C7 equatorial; B13 on C12 axial, 8.86
5: C1-Si2-N5-N6 -63°; Si2-N5-N6-C7 -101°; N5-N6-C7-S8 -59°; C11-C12-B13-O14 168°; C12-B13-O14-H35 177°, 11.89